Relaxed molecules: calculated positions (Å); atoms in the order of the SMILES, hydrogens last

N#CC/C=N\OC(=O)C[SiH3]:

{"atoms": ["N", "C", "C", "C", "N", "O", "C", "O", "C", "Si", "H", "H", "H", "H", "H", "H", "H", "H"],
 "positions": [[-1.775, -0.633, 4.761], [-1.418, -0.175, 3.762], [-0.953, 0.377, 2.492], [-0.165, -0.632, 1.704], [0.37, -0.402, 0.571], [0.11, 0.926, 0.192], [0.629, 1.285, -1.043], [0.423, 2.412, -1.387], [1.341, 0.246, -1.837], [0.147, -0.822, -2.837], [-0.341, 1.26, 2.677], [-1.807, 0.715, 1.906], [-0.019, -1.634, 2.083], [1.93, -0.41, -1.204], [1.984, 0.775, -2.536], [-0.87, -1.419, -1.955], [0.928, -1.884, -3.495], [-0.515, 0.015, -3.853]]}

Angles: N1–C2–C3 179°, C2–C3–C4 112°, C3–C4–N5 124°, C4–N5–O6 109°, N5–O6–C7 115°, O6–C7–O8 116°, O6–C7–C9 118°, O8–C7–C9 126°, C7–C9–Si10 112°

C4=N5 Z: C3 and O6 on the same side

C[C@@H](Br)Oc1ccccc1:

{"atoms": ["C", "C", "Br", "O", "C", "C", "C", "C", "C", "C", "H", "H", "H", "H", "H", "H", "H", "H", "H"],
 "positions": [[1.314, -2.876, -0.996], [1.27, -1.48, -0.441], [2.802, -0.455, -1.182], [0.068, -0.906, -0.797], [-0.359, 0.225, -0.14], [0.383, 0.911, 0.813], [-0.177, 2.034, 1.42], [-1.448, 2.471, 1.08], [-2.174, 1.777, 0.115], [-1.634, 0.657, -0.495], [2.261, -3.348, -0.751], [0.497, -3.453, -0.564], [1.196, -2.849, -2.077], [1.434, -1.444, 0.634], [1.386, 0.611, 1.071], [0.4, 2.57, 2.16], [-1.87, 3.344, 1.558], [-3.165, 2.108, -0.161], [-2.181, 0.103, -1.245]]}

Angles: C1–C2–Br3 109°, C1–C2–O4 108°, Br3–C2–O4 111°, C2–O4–C5 119°, O4–C5–C6 125°, O4–C5–C10 115°, C6–C5–C10 121°, C5–C6–C7 119°, C6–C7–C8 121°, C7–C8–C9 119°, C8–C9–C10 120°, C5–C10–C9 120°

C2 [C@@H]: H14, Br3, O4 clockwise seen from C1

NCOC(=O)COO:

{"atoms": ["N", "C", "O", "C", "O", "C", "O", "O", "H", "H", "H", "H", "H", "H", "H"],
 "positions": [[-2.852, -0.898, 0.174], [-1.477, -1.113, -0.051], [-0.697, 0.082, 0.297], [0.609, -0.009, 0.063], [1.157, -0.987, -0.386], [1.321, 1.28, 0.416], [2.712, 1.153, 0.31], [3.003, 0.976, -1.096], [-3.059, -0.709, 1.143], [-3.223, -0.154, -0.397], [-1.106, -1.929, 0.563], [-1.283, -1.331, -1.097], [0.943, 2.083, -0.219], [1.124, 1.529, 1.459], [2.829, 0.026, -1.176]]}

Angles: N1–C2–O3 111°, C2–O3–C4 115°, O3–C4–O5 125°, O3–C4–C6 111°, O5–C4–C6 124°, C4–C6–O7 112°, C6–O7–O8 107°

Nc1ccc([C@@H]2N[C@H]2CF)cc1:

{"atoms": ["N", "C", "C", "C", "C", "C", "N", "C", "C", "F", "C", "C", "H", "H", "H", "H", "H", "H", "H", "H", "H", "H", "H"],
 "positions": [[-2.701, -1.404, -2.967], [-1.749, -1.0, -2.024], [-0.499, -0.535, -2.431], [0.465, -0.199, -1.489], [0.211, -0.317, -0.125], [1.245, 0.082, 0.861], [1.057, -0.361, 2.26], [0.96, 1.06, 1.935], [2.016, 2.009, 2.417], [3.27, 1.423, 2.311], [-1.037, -0.79, 0.278], [-2.004, -1.128, -0.657], [-2.613, -0.947, -3.859], [-3.65, -1.368, -2.634], [-0.279, -0.445, -3.487], [1.431, 0.155, -1.825], [2.264, 0.081, 0.494], [1.972, -0.542, 2.66], [-0.047, 1.46, 1.995], [2.022, 2.92, 1.819], [1.866, 2.264, 3.466], [-1.235, -0.912, 1.334], [-2.965, -1.504, -0.328]]}

Angles: N1–C2–C3 121°, N1–C2–C12 121°, C3–C2–C12 119°, C2–C3–C4 120°, C3–C4–C5 121°, C4–C5–C6 120°, C4–C5–C11 118°, C6–C5–C11 122°, C5–C6–N7 117°, C5–C6–C8 122°, N7–C6–C8 59°, C6–N7–C8 60°, C6–C8–N7 60°, C6–C8–C9 121°, N7–C8–C9 120°, C8–C9–F10 110°, C5–C11–C12 121°, C2–C12–C11 121°

OO/C=C/Cc1ccccc1:

{"atoms": ["O", "O", "C", "C", "C", "C", "C", "C", "C", "C", "C", "H", "H", "H", "H", "H", "H", "H", "H", "H", "H"],
 "positions": [[-3.768, 1.374, 1.517], [-3.274, 0.347, 0.631], [-1.908, 0.401, 0.562], [-1.092, 1.254, 1.172], [0.407, 1.214, 1.017], [0.904, 0.14, 0.091], [1.024, 0.383, -1.277], [1.441, -0.62, -2.145], [1.743, -1.885, -1.653], [1.628, -2.138, -0.291], [1.211, -1.132, 0.573], [-4.211, 1.943, 0.876], [-1.577, -0.398, -0.087], [-1.506, 2.014, 1.818], [0.747, 2.188, 0.655], [0.86, 1.083, 2.003], [0.786, 1.366, -1.663], [1.53, -0.414, -3.203], [2.068, -2.667, -2.326], [1.865, -3.118, 0.099], [1.12, -1.333, 1.632]]}

Angles: O1–O2–C3 110°, O2–C3–C4 128°, C3–C4–C5 123°, C4–C5–C6 114°, C5–C6–C7 121°, C5–C6–C11 121°, C7–C6–C11 119°, C6–C7–C8 121°, C7–C8–C9 120°, C8–C9–C10 120°, C9–C10–C11 120°, C6–C11–C10 121°

C3=C4 E: O2 and C5 on opposite sides

N=C(C[N+](=O)[O-])OCC=O:

{"atoms": ["N", "C", "C", "N", "O", "O", "O", "C", "C", "O", "H", "H", "H", "H", "H", "H"],
 "positions": [[0.463, -1.264, 0.042], [0.124, -0.111, -0.327], [0.894, 0.928, -1.109], [1.923, 0.302, -1.98], [1.782, 0.406, -3.186], [2.841, -0.283, -1.42], [-1.08, 0.424, -0.027], [-1.836, -0.314, 0.913], [-1.281, -0.174, 2.31], [-0.343, 0.522, 2.591], [1.41, -1.481, -0.254], [1.419, 1.581, -0.415], [0.23, 1.494, -1.75], [-1.875, -1.372, 0.649], [-2.843, 0.1, 0.889], [-1.823, -0.758, 3.075]]}

Angles: N1–C2–C3 130°, N1–C2–O7 123°, C3–C2–O7 107°, C2–C3–N4 111°, C3–N4–O5 118°, C3–N4–O6 117°, O5–N4–O6 125°, C2–O7–C8 115°, O7–C8–C9 112°, C8–C9–O10 124°